Computed acidities (gas phase, 298.15 K, from a machine-learned potential, ±2 kJ/mol)

**CN(C)C1CC(c2ccccc2)OC1=O**

{"ion_formed": "CN(C)[C-]1CC(c2ccccc2)OC1=O", "atom": "C", "deprotonation_enthalpy_kj_per_mol": 1517.4}

**OCOB(O)N1CCNC1**

{"ion_formed": "[O-]B(OCO)N1CCNC1", "atom": "O", "deprotonation_enthalpy_kj_per_mol": 1448.9}
{"ion_formed": "[O-]COB(O)N1CCNC1", "atom": "O", "deprotonation_enthalpy_kj_per_mol": 1460.2}
{"ion_formed": "OCOB(O)N1CC[N-]C1", "atom": "N", "deprotonation_enthalpy_kj_per_mol": 1583.7}

**O=[N+]([O-])c1cc(C(F)(F)F)[nH]n1**

{"ion_formed": "O=[N+]([O-])c1cc(C(F)(F)F)[n-]n1", "atom": "N", "deprotonation_enthalpy_kj_per_mol": 1333.8}